Calculated heats of reaction (isolated molecules, 298.15 K, ±3 kJ/mol)

reaction,type,reaction enthalpy (kJ/mol),ΔG (kJ/mol)
CC#Cc1ccc(-c2ccc(OC)cc2)o1 + chlorine (ClCl) ⇌ COc1ccc(-c2ccc(C#CCCl)o2)cc1 + hydrogen chloride (Cl),chlorination of a saturated carbon,-100,-96
CC#Cc1ccc(-c2ccc(OC)cc2)o1 + methane (C) ⇌ propyne (C#CC) + COc1ccc(-c2ccc(C)o2)cc1,exchange of groups with methane,24,21
C=CC(SC#N)c1ccc(OC)cc1 + hydrogen chloride (Cl) ⇌ COc1ccc(C(SC#N)C(C)Cl)cc1,addition of hydrogen chloride to the C=C bond,-67,-19
C=CC(SC#N)c1ccc(OC)cc1 + water (O) ⇌ C=CC(SC(N)=O)c1ccc(OC)cc1,addition of water to the C≡N bond,-95,-48
Nc1ccc2nc(C=O)[nH]c2c1 + water (O) ⇌ Nc1ccc2nc(C(O)O)[nH]c2c1,hydration of the carbonyl group,-17,30
Nc1ccc2nc(C=O)[nH]c2c1 + nitric acid (O[N+](=O)[O-]) ⇌ Nc1cc2[nH]c(C=O)nc2cc1[N+](=O)[O-] + water (O),nitration of the aromatic ring with nitric acid,-126,-119
C#CC1CC(C(=O)OC)CO1 + hydrogen ([H][H]) ⇌ C=CC1CC(C(=O)OC)CO1,hydrogenation of the C#C bond to C=C,-180,-142
C#CC1CC(C(=O)OC)CO1 + chlorine (ClCl) ⇌ C#CC1OCC(C(=O)OC)C1Cl + hydrogen chloride (Cl),chlorination of a saturated carbon,-118,-117
COC1Cc2cncnc2CC1NO + nitric acid (O[N+](=O)[O-]) ⇌ COC1Cc2cnc([N+](=O)[O-])nc2CC1NO + water (O),nitration of the aromatic ring with nitric acid,-106,-101
COC1Cc2cncnc2CC1NO + chlorine (ClCl) ⇌ COC1Cc2c(Cl)ncnc2CC1NO + hydrogen chloride (Cl),chlorination of the aromatic ring,-134,-131
OCCCC(Cl)OC(F)(F)F + chlorine (ClCl) ⇌ OCCCC(Cl)(Cl)OC(F)(F)F + hydrogen chloride (Cl),chlorination of a saturated carbon,-96,-91
OCCCC(Cl)OC(F)(F)F ⇌ C=CCC(Cl)OC(F)(F)F + water (O),loss of water,39,-8
C1CCC2CCC2OC1 + hydrogen ([H][H]) ⇌ C1CCCCOCCC1,opening of the four-membered ring with hydrogen,-95,-61
C1CCC2CCC2OC1 + chlorine (ClCl) ⇌ ClC1CCC2CCC2OC1 + hydrogen chloride (Cl),chlorination of a saturated carbon,-133,-131
CC(=O)Oc1ccncc1C1CC1 + methane (C) ⇌ ethane (CC) + O=COc1ccncc1C1CC1,exchange of groups with methane,55,51
CC(=O)Oc1ccncc1C1CC1 + nitric acid (O[N+](=O)[O-]) ⇌ CC(=O)Oc1c(C2CC2)cncc1[N+](=O)[O-] + water (O),nitration of the aromatic ring with nitric acid,-101,-94